# Calculated conformers (gas phase, atoms numbered as in the SMILES, hydrogens last, machine-learned potential, ±0.1 kcal/mol)

## N#Cc1ccc(/C=C/[C@@H](O)S)cc1

conformer: shape, energy above the lowest (kcal/mol)
1: C5-C6-C7-C8 15°; C7-C8-C9-O10 -6°; C8-C9-O10-H19 167°; C8-C9-S11-H20 -55°, 0.00
2: C5-C6-C7-C8 -165°; C7-C8-C9-O10 2°; C8-C9-O10-H19 75°; C8-C9-S11-H20 169°, 0.68
3: C5-C6-C7-C8 -13°; C7-C8-C9-O10 127°; C8-C9-O10-H19 167°; C8-C9-S11-H20 -57°, 1.28
4: C5-C6-C7-C8 168°; C7-C8-C9-O10 121°; C8-C9-O10-H19 71°; C8-C9-S11-H20 -179°, 1.80
5: C5-C6-C7-C8 9°; C7-C8-C9-O10 -11°; C8-C9-O10-H19 -65°; C8-C9-S11-H20 -50°, 2.84

## N#Cc1ccc(/C=C\[C@@H](O)S)cc1

1: C5-C6-C7-C8 42°; C7-C8-C9-O10 135°; C8-C9-O10-H19 170°; C8-C9-S11-H20 -51°, 0.00
2: C5-C6-C7-C8 38°; C7-C8-C9-O10 133°; C8-C9-O10-H19 71°; C8-C9-S11-H20 179°, 0.19
3: C5-C6-C7-C8 -42°; C7-C8-C9-O10 103°; C8-C9-O10-H19 165°; C8-C9-S11-H20 -57°, 0.42
4: C5-C6-C7-C8 131°; C7-C8-C9-O10 -30°; C8-C9-O10-H19 63°; C8-C9-S11-H20 169°, 1.89

## N#Cc1ccc(/C=C\[C@@H](O)[N+](=O)[O-])cc1

1: C5-C6-C7-C8 -138°; C7-C8-C9-O10 128°; C8-C9-O10-H21 72°; C8-C9-N11-O12 86°, 0.00
2: C5-C6-C7-C8 47°; C7-C8-C9-O10 131°; C8-C9-O10-H21 155°; C8-C9-N11-O12 -139°; hydrogen bond O10-H···O12 2.05 Å, 0.31
3: C5-C6-C7-C8 126°; C7-C8-C9-O10 -20°; C8-C9-O10-H21 54°; C8-C9-N11-O12 79°, 2.37
4: C5-C6-C7-C8 37°; C7-C8-C9-O10 33°; C8-C9-O10-H21 58°; C8-C9-N11-O12 80°, 2.89

## N#Cc1ccc(/C=C/[C@@H](O)c2ccco2)cc1

1: C5-C6-C7-C8 165°; C7-C8-C9-O10 -7°; C8-C9-O10-H23 172°; C8-C9-C11-C12 -13°, 0.00
2: C5-C6-C7-C8 12°; C7-C8-C9-O10 -5°; C8-C9-O10-H23 174°; C8-C9-C11-C12 -14°, 0.00
3: C5-C6-C7-C8 172°; C7-C8-C9-O10 -132°; C8-C9-O10-H23 69°; C8-C9-C11-C12 110°, 0.43
4: C5-C6-C7-C8 -162°; C7-C8-C9-O10 7°; C8-C9-O10-H23 73°; C8-C9-C11-C12 120°, 0.49
5: C5-C6-C7-C8 176°; C7-C8-C9-O10 4°; C8-C9-O10-H23 76°; C8-C9-C11-C12 117°, 0.56

## NC(=O)[C@@H](O)/C=C/Cl

1: H9-N1-C2-O3 -5°; N1-C2-C4-O5 -174°; C2-C4-O5-H12 -8°; C2-C4-C6-C7 116°; hydrogen bond O5-H···O3 1.96 Å, 0.00
2: H9-N1-C2-O3 1°; N1-C2-C4-O5 173°; C2-C4-O5-H12 6°; C2-C4-C6-C7 -117°; hydrogen bond O5-H···O3 1.95 Å, 0.88
3: H9-N1-C2-O3 -6°; N1-C2-C4-O5 -15°; C2-C4-O5-H12 168°; C2-C4-C6-C7 119°, 1.72
4: H9-N1-C2-O3 7°; N1-C2-C4-O5 -12°; C2-C4-O5-H12 -84°; C2-C4-C6-C7 -129°, 1.75
5: H9-N1-C2-O3 -2°; N1-C2-C4-O5 160°; C2-C4-O5-H12 22°; C2-C4-C6-C7 -4°; hydrogen bond O5-H···O3 2.03 Å, 2.32

## NC(=O)[C@@H](O)/C=C\Cl

1: H9-N1-C2-O3 -179°; N1-C2-C4-O5 173°; C2-C4-O5-H12 4°; C2-C4-C6-C7 94°; hydrogen bond O5-H···O3 1.95 Å, 0.00
2: H9-N1-C2-O3 173°; N1-C2-C4-O5 16°; C2-C4-O5-H12 -174°; C2-C4-C6-C7 174°, 2.15
3: H9-N1-C2-O3 -163°; N1-C2-C4-O5 -170°; C2-C4-O5-H12 -11°; C2-C4-C6-C7 -54°; hydrogen bond O5-H···O3 1.97 Å, 4.10
4: H9-N1-C2-O3 -173°; N1-C2-C4-O5 3°; C2-C4-O5-H12 90°; C2-C4-C6-C7 -91°, 4.44
5: H9-N1-C2-O3 0°; N1-C2-C4-O5 -16°; C2-C4-O5-H12 -88°; C2-C4-C6-C7 108°, 4.70